**Calculated heats of reaction (gas phase, 298.15 K, ±4 kJ/mol)**

reaction: type; ΔH (kJ/mol); Gibbs energy of reaction (kJ/mol)
CC(=O)Oc1ccc(-c2ccccc2)c(S)c1 + chlorine (ClCl) -> CC(=O)Oc1ccc(-c2cccc(Cl)c2)c(S)c1 + hydrogen chloride (Cl): chlorination of the aromatic ring; -122; -119
CC(=O)Oc1ccc(C(C)(C)C)cc1CN + chlorine (ClCl) -> CC(=O)Oc1ccc(C(C)(C)C)c(Cl)c1CN + hydrogen chloride (Cl): chlorination of the aromatic ring; -107; -102